Bonds broken and formed (computed, gas phase, 298.15 K, bond dissociation enthalpies in kJ/mol, machine-learned potential, ±2 kJ/mol):

C#Cc1cccc(C(=O)CC(=O)OC)c1 + [H][H] → C#Cc1cccc(C(C)=O)c1 + COC=O
Broken: C-C in C#Cc1cccc(C(=O)CC(=O)OC)c1 360.7, H-H in [H][H] 435.4
Formed: C-H in C#Cc1cccc(C(C)=O)c1 404.4, C-H in COC=O 415.9
ΔH = 796.1 - 820.3 = -24.2 kJ/mol

C=CC1CCC(C#N)CC1C(C)C + Cl → C=CC1CCC(C#N)CC1Cl + CCC
Broken: C-C in C=CC1CCC(C#N)CC1C(C)C 360.0, Cl-H in Cl 431.1
Formed: C-Cl in C=CC1CCC(C#N)CC1Cl 356.5, C-H in CCC 411.8
ΔH = 791.1 - 768.3 = 22.8 kJ/mol